**Calculated bond strengths (gas phase, 298.15 K, machine-learned potential, ±0.02 eV)**

**CC(=O)Oc1csc(C=O)n1**

| bond | radicals formed | bond dissociation enthalpy (eV) |
| --- | --- | --- |
| C-O | C[C]=O + [O]c1csc(C=O)n1 | 3.211 |
| C-H | CC(=O)Oc1csc([C]=O)n1 + [H] | 4.027 |
| C-C | [CH3] + O=[C]Oc1csc(C=O)n1 | 4.133 |
| C-C | CC(=O)Oc1cs[c]n1 + [CH]=O | 4.259 |
| C-H | [CH2]C(=O)Oc1csc(C=O)n1 + [H] | 4.260 |
| C-O | CC([O])=O + O=Cc1n[c]cs1 | 4.441 |
| C-H | CC(=O)Oc1[c]sc(C=O)n1 + [H] | 5.135 |

**CC(=O)NCC(O)(O)c1ccc(Cl)cc1**

| bond | radicals formed | bond dissociation enthalpy (eV) |
| --- | --- | --- |
| C-C | [CH2]NC(C)=O + O[C](O)c1ccc(Cl)cc1 | 3.306 |
| C-O | CC(=O)NC[C](O)c1ccc(Cl)cc1 + [OH] | 3.803 |
| C-C | [CH3] + O=[C]NCC(O)(O)c1ccc(Cl)cc1 | 3.944 |
| C-H | CC(=O)N[CH]C(O)(O)c1ccc(Cl)cc1 + [H] | 4.176 |
| C-Cl | CC(=O)NCC(O)(O)c1cc[c]cc1 + [Cl] | 4.215 |
| C-N | C[C]=O + [NH]CC(O)(O)c1ccc(Cl)cc1 | 4.257 |
| C-H | [CH2]C(=O)NCC(O)(O)c1ccc(Cl)cc1 + [H] | 4.275 |
| C-C | CC(=O)NC[C](O)O + Clc1cc[c]cc1 | 4.365 |
| C-N | CC([NH])=O + [CH2]C(O)(O)c1ccc(Cl)cc1 | 4.371 |
| O-H | CC(=O)NCC([O])(O)c1ccc(Cl)cc1 + [H] | 4.706 |
| N-H | CC(=O)[N]CC(O)(O)c1ccc(Cl)cc1 + [H] | 4.764 |
| C-H | CC(=O)NCC(O)(O)c1[c]cc(Cl)cc1 + [H] | 4.903 |
| C-H | CC(=O)NCC(O)(O)c1c[c]c(Cl)cc1 + [H] | 4.958 |

**Clc1ccc(C2=NCCO2)cc1**

| bond | radicals formed | bond dissociation enthalpy (eV) |
| --- | --- | --- |
| C-H | Clc1ccc(C2=N[CH]CO2)cc1 + [H] | 3.635 |
| C-H | Clc1ccc(C2=NC[CH]O2)cc1 + [H] | 4.134 |
| C-Cl | [Cl] + [c]1ccc(C2=NCCO2)cc1 | 4.209 |
| C-H | Clc1c[c]c(C2=NCCO2)cc1 + [H] | 4.953 |
| C-H | Clc1[c]cc(C2=NCCO2)cc1 + [H] | 4.974 |
| C-C | Clc1cc[c]cc1 + [C]1=NCCO1 | 5.370 |

**ONc1cc(F)cc(COc2cnc3ocnc3n2)c1C(F)(F)F**

| bond | radicals formed | bond dissociation enthalpy (eV) |
| --- | --- | --- |
| N-O | [OH] + [NH]c1cc(F)cc(COc2cnc3ocnc3n2)c1C(F)(F)F | 2.290 |
| C-O | [CH2]c1cc(F)cc(NO)c1C(F)(F)F + [O]c1cnc2ocnc2n1 | 2.711 |
| O-H | [O]Nc1cc(F)cc(COc2cnc3ocnc3n2)c1C(F)(F)F + [H] | 3.175 |
| N-H | O[N]c1cc(F)cc(COc2cnc3ocnc3n2)c1C(F)(F)F + [H] | 3.341 |
| C-N | [NH]O + Fc1c[c]c(C(F)(F)F)c(COc2cnc3ocnc3n2)c1 | 3.584 |
| C-H | ONc1cc(F)cc([CH]Oc2cnc3ocnc3n2)c1C(F)(F)F + [H] | 3.745 |
| C-C | ONc1cc(F)c[c]c1C(F)(F)F + [CH2]Oc1cnc2ocnc2n1 | 4.265 |
| C-O | [O]Cc1cc(F)cc(NO)c1C(F)(F)F + [c]1cnc2ocnc2n1 | 4.531 |
| C-C | ONc1[c]c(COc2cnc3ocnc3n2)cc(F)c1 + F[C](F)F | 4.654 |
| C-H | ONc1cc(F)cc(COc2[c]nc3ocnc3n2)c1C(F)(F)F + [H] | 4.792 |
| C-H | ONc1cc(F)[c]c(COc2cnc3ocnc3n2)c1C(F)(F)F + [H] | 5.064 |
| C-H | ONc1[c]c(F)cc(COc2cnc3ocnc3n2)c1C(F)(F)F + [H] | 5.070 |
| C-H | ONc1cc(F)cc(COc2cnc3o[c]nc3n2)c1C(F)(F)F + [H] | 5.115 |
| C-F | ONc1cc(F)cc(COc2cnc3ocnc3n2)c1[C](F)F + [F] | 5.180 |
| C-F | ONc1c[c]cc(COc2cnc3ocnc3n2)c1C(F)(F)F + [F] | 5.499 |